# Effects of one substituent (computed, isolated molecules, 298.15 K, from a machine-learned potential, ±0.5 kcal/mol)

## Bond dissociation enthalpy

substituent	molecule	product	bond dissociation enthalpy (kcal/mol)
trimethylsilyl	CC#C[SiH2]OC[Si](C)(C)C	CC#C[SiH2]O[CH][Si](C)(C)C + [H]	91.7
acetamido	CC#C[SiH2]OCNC(C)=O	CC#C[SiH2]O[CH]NC(C)=O + [H]	93.3
dimethylamino	CC#C[SiH2]OCN(C)C	CC#C[SiH2]O[CH]N(C)C + [H]	93.5
oxiranyl	CC#C[SiH2]OCC1CO1	CC#C[SiH2]O[CH]C1CO1 + [H]	94.3
amino	CC#C[SiH2]OCN	CC#C[SiH2]O[CH]N + [H]	94.6
methoxymethyl	CC#C[SiH2]OCCOC	CC#C[SiH2]O[CH]COC + [H]	95.7
H	CC#C[SiH2]OC	[CH2]O[SiH2]C#CC + [H]	96.9

substituent	molecule	product	bond dissociation enthalpy (kcal/mol)
formyl	CC(CC=O)P(=O)(O)O	CC([CH]C=O)P(=O)(O)O + [H]	90.3
acetyl	CC(=O)CC(C)P(=O)(O)O	CC(=O)[CH]C(C)P(=O)(O)O + [H]	92.5
hydroxy	CC(CO)P(=O)(O)O	CC([CH]O)P(=O)(O)O + [H]	93.3
carbamoyl	CC(CC(N)=O)P(=O)(O)O	CC([CH]C(N)=O)P(=O)(O)O + [H]	93.7
methyl	CCC(C)P(=O)(O)O	C[CH]C(C)P(=O)(O)O + [H]	97.6
benzyl	CC(CCc1ccccc1)P(=O)(O)O	CC([CH]Cc1ccccc1)P(=O)(O)O + [H]	97.9
H	CC(C)P(=O)(O)O	[CH2]C(C)P(=O)(O)O + [H]	101.4
trifluoromethyl	CC(CC(F)(F)F)P(=O)(O)O	CC([CH]C(F)(F)F)P(=O)(O)O + [H]	101.5

## Proton affinity

substituent	molecule	product	proton affinity (kcal/mol)
nitro	CSc1cccc(C(=O)NC[N+](=O)[O-])c1	CSc1cccc(C(=[OH+])NC[N+](=O)[O-])c1	206.8
cyano	CSc1cccc(C(=O)NCC#N)c1	CSc1cccc(C(=[OH+])NCC#N)c1	208.2
chloro	CSc1cccc(C(=O)NCCl)c1	CSc1cccc(C(=[OH+])NCCl)c1	211.3
fluoro	CSc1cccc(C(=O)NCF)c1	CSc1cccc(C(=[OH+])NCF)c1	212.3
hydroxy	CSc1cccc(C(=O)NCO)c1	CSc1cccc(C(=[OH+])NCO)c1	214.5
methoxy	COCNC(=O)c1cccc(SC)c1	COCNC(=[OH+])c1cccc(SC)c1	215.8
ethynyl	C#CCNC(=O)c1cccc(SC)c1	C#CCNC(=[OH+])c1cccc(SC)c1	216.5
formyl	CSc1cccc(C(=O)NCC=O)c1	CSc1cccc(C(=[OH+])NCC=O)c1	216.5
carboxy	CSc1cccc(C(=O)NCC(=O)O)c1	CSc1cccc(C(=[OH+])NCC(=O)O)c1	217.1
acetyl	CSc1cccc(C(=O)NCC(C)=O)c1	CSc1cccc(C(=[OH+])NCC(C)=O)c1	219.5
vinyl	C=CCNC(=O)c1cccc(SC)c1	C=CCNC(=[OH+])c1cccc(SC)c1	219.5
methyl	CCNC(=O)c1cccc(SC)c1	CCNC(=[OH+])c1cccc(SC)c1	219.9
carbamoyl	CSc1cccc(C(=O)NCC(N)=O)c1	CSc1cccc(C(=[OH+])NCC(N)=O)c1	220.5
ethyl	CCCNC(=O)c1cccc(SC)c1	CCCNC(=[OH+])c1cccc(SC)c1	220.6
phenyl	CSc1cccc(C(=O)NCc2ccccc2)c1	CSc1cccc(C(=[OH+])NCc2ccccc2)c1	221.0
isopropyl	CSc1cccc(C(=O)NCC(C)C)c1	CSc1cccc(C(=[OH+])NCC(C)C)c1	221.0
hydroxymethyl	CSc1cccc(C(=O)NCCO)c1	CSc1cccc(C(=[OH+])NCCO)c1	221.2
tert-butyl	CSc1cccc(C(=O)NCC(C)(C)C)c1	CSc1cccc(C(=[OH+])NCC(C)(C)C)c1	221.4
cyclopropyl	CSc1cccc(C(=O)NCC2CC2)c1	CSc1cccc(C(=[OH+])NCC2CC2)c1	221.7
amino	CSc1cccc(C(=O)NCN)c1	CSc1cccc(C(=[OH+])NCN)c1	224.2